**Reaction energies, computed (gas phase, 298.15 K, ±1.8 to 4 kJ/mol)**

reaction: type; ΔH (kJ/mol)
- CC(=S)C#N + O (water) → CC(=S)C(N)=O: addition of water to the C≡N bond; -95
- CC(=S)C#N + ClCl (chlorine) → N#CC(=S)CCl + Cl (hydrogen chloride): chlorination of a saturated carbon; -97
- CC(=O)Nc1cc(OC(C)=O)on1 + O[N+](=O)[O-] (nitric acid) → CC(=O)Nc1noc(OC(C)=O)c1[N+](=O)[O-] + O (water): nitration of the aromatic ring with nitric acid; -96
- CC(=O)Nc1cc(OC(C)=O)on1 + ClCl (chlorine) → CC(=O)Nc1noc(OC(C)=O)c1Cl + Cl (hydrogen chloride): chlorination of the aromatic ring; -90
- COc1ccc2c(C3CC3)c[nH]c2c1 + ClCl (chlorine) → ClCOc1ccc2c(C3CC3)c[nH]c2c1 + Cl (hydrogen chloride): chlorination of a saturated carbon; -128
- COc1ccc2c(C3CC3)c[nH]c2c1 + O[N+](=O)[O-] (nitric acid) → COc1cc2[nH]cc(C3CC3)c2cc1[N+](=O)[O-] + O (water): nitration of the aromatic ring with nitric acid; -109
- CC(C)(C)c1ccc(C=O)cc1 + NO (hydroxylamine) → CC(C)(C)c1ccc(C=NO)cc1 + O (water): oxime formation; -51
- CC(C)(C)c1ccc(C=O)cc1 + O[N+](=O)[O-] (nitric acid) → CC(C)(C)c1ccc(C=O)c([N+](=O)[O-])c1 + O (water): nitration of the aromatic ring with nitric acid; -106
- NCc1cccc(C(=O)CBr)c1 + C (methane) → Cc1cccc(CN)c1 + O=CCBr: exchange of groups with methane; 45
- NCc1cccc(C(=O)CBr)c1 + [H][H] (hydrogen) → NCc1cccc(C(O)CBr)c1: hydrogenation of the C=O bond; -67
- C=C(C=CCc1ccccc1)OC + ClCl (chlorine) → C=C(C=CCc1ccccc1)OCCl + Cl (hydrogen chloride): chlorination of a saturated carbon; -113
- C=C(C=CCc1ccccc1)OC + ClCl (chlorine) → C=C(C=CCc1ccccc1Cl)OC + Cl (hydrogen chloride): chlorination of the aromatic ring; -125